# Calculated proton affinities of ON=Cc1ccnnc1 (gas phase, 298.15 K, from a machine-learned potential, ±2 kJ/mol)

ion formed: atom; proton affinity (kJ/mol)
- ON=Cc1cc[nH+]nc1: N; 927.0
- ON=Cc1ccn[nH+]c1: N; 923.2
- [OH2+]N=Cc1ccnnc1: O; 706.8